Calculated reaction enthalpies from bond strengths (isolated molecules, 298.15 K, bond dissociation enthalpies in kJ/mol, ±2 kJ/mol):

CCCC(=O)OCO + C → CCCC + O=COCO: ΔH 44 kJ/mol
  broken: C-C in CCCC(=O)OCO 397, C-H in C 438
  formed: C-C in CCCC 374, C-H in O=COCO 417

CCCC(=O)OCOC(F)(F)F + C → CCCC(C)=O + OCOC(F)(F)F: ΔH 46 kJ/mol
  broken: C-O in CCCC(=O)OCOC(F)(F)F 406, C-H in C 438
  formed: C-C in CCCC(C)=O 353, O-H in OCOC(F)(F)F 445

CCCC(=O)OCS + Br → O=C(CBr)OCS + CC: ΔH 38 kJ/mol
  broken: C-C in CCCC(=O)OCS 358, Br-H in Br 365
  formed: C-Br in O=C(CBr)OCS 262, C-H in CC 423

CCCC(=O)OCSC + [H][H] → CSCO + CCCC=O: ΔH 32 kJ/mol
  broken: O-C in CCCC(=O)OCSC 407, H-H in [H][H] 435
  formed: O-H in CSCO 437, C-H in CCCC=O 373

CCCC(=O)OC[N+](=O)[O-] + Cl → CCCl + CC(=O)OC[N+](=O)[O-]: ΔH 23 kJ/mol
  broken: C-C in CCCC(=O)OC[N+](=O)[O-] 360, Cl-H in Cl 431
  formed: C-Cl in CCCl 354, C-H in CC(=O)OC[N+](=O)[O-] 414

CCCC(=O)OCc1ccccc1 + OO → O=C(O)OCc1ccccc1 + CCCO: ΔH -258 kJ/mol
  broken: C-C in CCCC(=O)OCc1ccccc1 392, O-O in OO 210
  formed: C-O in O=C(O)OCc1ccccc1 467, C-O in CCCO 393

CCCOC(=O)CBr + BrBr → CCBr + O=C(CBr)OCBr: ΔH -11 kJ/mol
  broken: C-C in CCCOC(=O)CBr 377, Br-Br in BrBr 192
  formed: C-Br in CCBr 296, C-Br in O=C(CBr)OCBr 284

CCCOC(=O)CC(=O)OC + Br → COC(=O)CC(=O)OCC(C)Br + [H][H]: ΔH 49 kJ/mol
  broken: C-H in CCCOC(=O)CC(=O)OC 415, Br-H in Br 365
  formed: C-Br in COC(=O)CC(=O)OCC(C)Br 296, H-H in [H][H] 435

CCCOC(=O)CC(F)(F)F + N → NCOC(=O)CC(F)(F)F + CC: ΔH 16 kJ/mol
  broken: C-C in CCCOC(=O)CC(F)(F)F 376, N-H in N 449
  formed: C-N in NCOC(=O)CC(F)(F)F 386, C-H in CC 423

CCCOC(=O)CC(N)=O + CCl → COC(=O)CC(N)=O + CCCCl: ΔH 4 kJ/mol
  broken: O-C in CCCOC(=O)CC(N)=O 387, C-Cl in CCl 350
  formed: O-C in COC(=O)CC(N)=O 377, C-Cl in CCCCl 356

CCCOC(=O)CC=O + ClCl → CC(Cl)COC(=O)CC=O + Cl: ΔH -129 kJ/mol
  broken: C-H in CCCOC(=O)CC=O 415, Cl-Cl in ClCl 242
  formed: C-Cl in CC(Cl)COC(=O)CC=O 355, H-Cl in Cl 431